# Bonds broken and formed, calculated (gas phase, 298.15 K, bond dissociation enthalpies in kJ/mol, ±2 kJ/mol)

CS(=O)(=O)C(=O)C1CC1 + hydrogen peroxide, OO -> carboxycyclopropane, O=C(O)C1CC1 + CS(=O)(=O)O
Broken: C-S in CS(=O)(=O)C(=O)C1CC1 251, O-O in hydrogen peroxide, OO 210
Formed: C-O in carboxycyclopropane, O=C(O)C1CC1 459, S-O in CS(=O)(=O)O 378
ΔH = 461 - 837 = -376 kJ/mol

N#CCC(=O)C1CC1 + methane, C -> CCC(=O)C1CC1 + hydrogen cyanide, C#N
Broken: C-C in N#CCC(=O)C1CC1 471, C-H in methane, C 438
Formed: C-C in CCC(=O)C1CC1 354, C-H in hydrogen cyanide, C#N 528
ΔH = 909 - 882 = 27 kJ/mol